Bond dissociation enthalpy by substituent (calculated, isolated molecules, 298.15 K, from a machine-learned potential, ±2 kJ/mol):

substituent,molecule,product,bond dissociation enthalpy (kJ/mol)
carboxy,NC(CC(=O)O)C(=O)O,N[C](CC(=O)O)C(=O)O + [H],330.9
propargyl,C#CCC(N)CC(=O)O,C#CC[C](N)CC(=O)O + [H],386.7
methoxymethyl,COCC(N)CC(=O)O,COC[C](N)CC(=O)O + [H],384.6
trifluoromethyl,NC(CC(=O)O)C(F)(F)F,N[C](CC(=O)O)C(F)(F)F + [H],380.2
carboxymethyl,NC(CC(=O)O)CC(=O)O,N[C](CC(=O)O)CC(=O)O + [H],388.1
H,NCCC(=O)O,N[CH]CC(=O)O + [H],385.9
aminomethyl,NCC(N)CC(=O)O,NC[C](N)CC(=O)O + [H],388.4
hydroxy,NC(O)CC(=O)O,N[C](O)CC(=O)O + [H],390.9
2-oxopropyl,CC(=O)CC(N)CC(=O)O,CC(=O)C[C](N)CC(=O)O + [H],386.3
fluoromethyl,NC(CF)CC(=O)O,N[C](CF)CC(=O)O + [H],382.9
mercapto,NC(S)CC(=O)O,N[C](S)CC(=O)O + [H],371.1